# Enthalpies of isomers, calculated (isolated molecules, 298.15 K)

## C5H5F3O2 (±0.8 kJ/mol)

isomer	ΔH relative to the lowest isomer listed (kJ/mol)
O=C/C=C\[C@H](O)C(F)(F)F	5.8
O=C/C=C/[C@H](O)C(F)(F)F	0.0

## C15H20O (±1.1 kJ/mol)

isomer	ΔH relative to the lowest isomer listed (kJ/mol)
C=CC[C@@H]1CC[C@H](Oc2ccccc2)CC1	0.2
C=CC[C@@H]1CC[C@@H](Oc2ccccc2)CC1	0.0

## C13H28N2O2Si (±1.2 kJ/mol)

isomer	ΔH relative to the lowest isomer listed (kJ/mol)
CN([C@H]1NC[C@H](O)CO1)C1([Si](C)(C)C)CCCC1	10.4
CN([C@H]1NC[C@@H](O)CO1)C1([Si](C)(C)C)CCCC1	0.0

## C12H20O2 (±3 kJ/mol)

isomer	ΔH relative to the lowest isomer listed (kJ/mol)
C=C[C@H](OC/C=C/C(C)(C)C)[C@H]1CO1	315.3
CC(=O)[C@H]1CC[C@H](C=O)C[C@@H]1C(C)C	36.4
CC(=O)C[C@@H]1CC[C@@H](CC(C)=O)CC1	14.3
CC(=O)[C@]12CCCC[C@@H]1[C@H](O)CCC2	0.0